Calculated positions (bohr) and forces (hartree/bohr, ±0.00018), distorted molecules. Atoms in the order of the SMILES, hydrogens last

**C[Si](C)(C)[C@H]1NC(=O)[C@H]1C(F)(F)F**

Energy above the relaxed shape: 0.0299 hartree

atom x y z Fx Fy Fz
C1 2.428 -0.417 -3.638 0.0008 0.0004 0.0008
Si2 1.995 0.218 -0.205 0.0017 -0.0006 -0.0023
C3 1.672 3.653 0.490 -0.0002 0.0003 0.0000
C4 4.772 -1.037 1.586 -0.0001 0.0000 0.0002
C5 -0.771 -1.657 1.159 -0.0002 -0.0002 -0.0005
N6 -1.748 -0.631 3.583 -0.0019 -0.0005 -0.0015
C7 -4.152 -0.216 2.752 -0.0005 0.0046 0.0032
O8 -5.961 0.814 3.645 0.0003 -0.0009 -0.0011
C9 -3.569 -1.594 0.239 0.0067 -0.0083 -0.0146
C10 -4.296 -0.266 -2.154 0.0081 -0.0111 -0.0381
F11 -6.796 -0.084 -2.360 0.0201 -0.0073 -0.0092
F12 -3.289 -1.776 -4.598 -0.0303 0.0449 0.0719
F13 -3.347 2.076 -2.293 -0.0023 -0.0208 -0.0098
H14 0.976 0.481 -4.782 -0.0005 -0.0005 -0.0002
H15 4.262 0.313 -4.239 0.0001 0.0001 0.0003
H16 2.398 -2.438 -4.040 -0.0005 0.0002 -0.0001
H17 1.536 3.997 2.517 -0.0001 0.0002 0.0005
H18 0.029 4.500 -0.410 0.0002 0.0001 0.0000
H19 3.351 4.644 -0.188 -0.0003 -0.0003 0.0000
H20 5.083 -3.035 1.184 0.0000 0.0001 0.0000
H21 4.520 -0.838 3.624 0.0002 0.0000 0.0003
H22 6.491 -0.018 1.074 -0.0005 -0.0002 0.0000
H23 -0.142 -3.613 1.384 -0.0002 0.0000 -0.0001
H24 -0.847 0.135 5.074 -0.0004 -0.0002 0.0002
H25 -4.429 -3.460 0.192 0.0000 -0.0002 0.0002

**CO[C@](C)(O)S**

Energy above the relaxed shape: 0.2187 hartree

atom x y z Fx Fy Fz
C1 1.098 -3.284 1.316 0.0359 -0.0649 -0.0570
O2 -0.557 -1.291 1.715 0.0092 0.0570 -0.0311
C3 -0.374 0.879 -0.030 0.1127 -0.0675 -0.0598
C4 -2.380 2.492 0.130 -0.0910 -0.2244 0.2736
O5 -0.339 0.347 -2.883 0.0271 -0.0426 0.0412
S6 2.864 2.513 0.268 0.0390 -0.2356 0.3291
H7 0.446 -4.415 -0.594 0.0138 0.0243 0.0451
H8 0.813 -4.663 2.922 0.0071 0.0200 -0.0179
H9 3.447 -3.054 0.858 -0.0673 0.0108 0.0225
H10 -2.391 3.796 -0.822 -0.0027 0.2465 -0.1832
H11 -2.428 2.945 2.308 -0.0048 0.0050 -0.0417
H12 -4.008 1.122 -0.022 0.0056 0.0247 -0.0080
H13 1.125 -0.849 -3.139 -0.0289 0.0257 0.0026
H14 2.608 3.628 -1.294 -0.0557 0.2210 -0.3155

**OCc1ccc(CCl)[nH]1**

Energy above the relaxed shape: 0.0488 hartree

atom x y z Fx Fy Fz
O1 -0.809 5.441 0.763 0.0376 0.0194 -0.0020
C2 -2.422 3.757 -0.481 -0.0027 0.0088 -0.0368
C3 -1.156 1.272 -0.734 -0.0487 0.0526 -0.0891
C4 -0.795 -0.141 -2.909 -0.0222 -0.0001 -0.0206
C5 0.379 -2.380 -2.106 0.0254 -0.0465 -0.0720
C6 0.795 -2.117 0.314 0.0441 -0.0489 0.1009
C7 2.258 -4.012 2.140 -0.0937 0.0773 0.0408
Cl8 4.901 -2.592 3.431 0.0234 0.0083 0.0075
N9 -0.233 0.112 1.167 0.0479 -0.0350 0.1086
H10 0.818 5.582 -0.223 -0.0375 -0.0054 0.0197
H11 -4.195 3.619 0.529 -0.0001 0.0022 0.0105
H12 -2.952 4.577 -2.387 0.0063 -0.0158 0.0163
H13 -1.622 0.077 -4.795 0.0060 0.0097 0.0128
H14 1.204 -4.083 -3.218 -0.0225 0.0373 0.0178
H15 0.890 -4.393 3.873 0.0283 0.0037 -0.0363
H16 2.678 -5.679 1.321 0.0152 -0.0512 -0.0319
H17 0.036 0.863 3.030 -0.0069 -0.0163 -0.0462